Bond lengths and angles (calculated, gas phase, atoms numbered as in the SMILES, hydrogens last):

C[C@H](c1ccccc1)C1CCCCC1

bond,length (Å)
C1-C2,1.530
C2-C3,1.512
C3:C4,1.393
C4:C5,1.392
C5:C6,1.389
C6:C7,1.392
C7:C8,1.390
C2-C9,1.539
C9-C10,1.529
C10-C11,1.526
C11-C12,1.523
C12-C13,1.523
C13-C14,1.525
C8:C3,1.397
C14-C9,1.529

angle,value (degrees)
C1-C2-C3,110.0
C1-C2-C9,112.8
C3-C2-C9,111.4
C2-C3-C4,121.0
C2-C3-C8,120.8
C4-C3-C8,118.2
C3-C4-C5,121.1
C4-C5-C6,120.1
C5-C6-C7,119.4
C6-C7-C8,120.2
C7-C8-C3,120.9
C2-C9-C10,112.4
C2-C9-C14,111.0
C10-C9-C14,109.9

C#CCC(=C=O)Cc1ccccc1

bond,length (Å)
C1#C2,1.205
C2-C3,1.465
C3-C4,1.512
C4=C5,1.312
C5=O6,1.166
C4-C7,1.512
C7-C8,1.509
C8:C9,1.392
C9:C10,1.393
C10:C11,1.389
C11:C12,1.392
C12:C13,1.389
C13:C8,1.395

angle,value (degrees)
C1-C2-C3,178.1
C2-C3-C4,111.6
C3-C4-C5,120.1
C3-C4-C7,119.4
C5-C4-C7,120.5
C4-C5-O6,179.5
C4-C7-C8,111.6
C7-C8-C9,120.7
C7-C8-C13,120.4
C9-C8-C13,118.9
C8-C9-C10,120.6
C9-C10-C11,120.1
C10-C11-C12,119.7
C11-C12-C13,120.1

COc1ccc(C=S)cc1

bond,length (Å)
C1-O2,1.417
O2-C3,1.351
C3:C4,1.403
C4:C5,1.376
C5:C6,1.405
C6-C7,1.453
C7=S8,1.626
C6:C9,1.395
C9:C10,1.391
C10:C3,1.393

angle,value (degrees)
C1-O2-C3,117.2
O2-C3-C4,115.5
O2-C3-C10,124.4
C4-C3-C10,120.1
C3-C4-C5,120.2
C4-C5-C6,120.6
C5-C6-C7,122.5
C5-C6-C9,118.5
C7-C6-C9,119.0
C6-C7-S8,127.3
C6-C9-C10,121.5
C9-C10-C3,119.0

C=Cc1cc(Cl)ccc1Br

bond,length (Å)
C1=C2,1.335
C2-C3,1.469
C3:C4,1.400
C4:C5,1.384
C5-Cl6,1.730
C5:C7,1.389
C7:C8,1.387
C8:C9,1.390
C9-Br10,1.892
C9:C3,1.398

angle,value (degrees)
C1-C2-C3,124.2
C2-C3-C4,120.4
C2-C3-C9,122.3
C4-C3-C9,117.3
C3-C4-C5,120.8
C4-C5-Cl6,119.3
C4-C5-C7,121.3
Cl6-C5-C7,119.5
C5-C7-C8,118.8
C7-C8-C9,120.0
C8-C9-Br10,117.5
C8-C9-C3,121.9
Br10-C9-C3,120.6

O=C(O)CN[C@H]([SiH3])C(=O)O

bond,length (Å)
O1=C2,1.201
C2-O3,1.346
C2-C4,1.504
C4-N5,1.448
N5-C6,1.449
C6-Si7,1.899
C6-C8,1.506
C8=O9,1.204
C8-O10,1.349

angle,value (degrees)
O1-C2-O3,123.4
O1-C2-C4,125.1
O3-C2-C4,111.5
C2-C4-N5,109.8
C4-N5-C6,113.9
N5-C6-Si7,106.3
N5-C6-C8,114.3
Si7-C6-C8,112.5
C6-C8-O9,125.1
C6-C8-O10,111.9
O9-C8-O10,123.0

C1C[C@H]2NCSC[C@H]2CN1

bond,length (Å)
C1-C2,1.521
C2-C3,1.533
C3-N4,1.463
N4-C5,1.451
C5-S6,1.803
S6-C7,1.807
C7-C8,1.525
C8-C9,1.527
C9-N10,1.458
N10-C1,1.457
C8-C3,1.534

angle,value (degrees)
C2-C1-N10,108.8
C1-C2-C3,110.4
C2-C3-N4,115.1
C2-C3-C8,111.3
N4-C3-C8,110.7
C3-N4-C5,115.0
N4-C5-S6,111.3
C5-S6-C7,95.9
S6-C7-C8,111.6
C7-C8-C9,111.1
C7-C8-C3,112.9
C9-C8-C3,109.0
C8-C9-N10,110.3
C9-N10-C1,110.8